# Bonds broken and formed (calculated, isolated molecules, 298.15 K, bond dissociation enthalpies in kJ/mol, ±2 kJ/mol)

O=C(O)c1ccc(C2CC2)cn1 + chlorine, ClCl -> O=C(O)c1ccc(Cl)cn1 + chlorocyclopropane, ClC1CC1: ΔH -65 kJ/mol
  broken: C-C in O=C(O)c1ccc(C2CC2)cn1 481, Cl-Cl in chlorine, ClCl 242
  formed: C-Cl in O=C(O)c1ccc(Cl)cn1 404, C-Cl in chlorocyclopropane, ClC1CC1 384

C=CCCC(Cl)C=C + bromine, BrBr -> C=CCCC(Cl)(Br)C=C + hydrogen bromide, Br: ΔH -35 kJ/mol
  broken: C-H in C=CCCC(Cl)C=C 349, Br-Br in bromine, BrBr 192
  formed: C-Br in C=CCCC(Cl)(Br)C=C 211, H-Br in hydrogen bromide, Br 365

COC(=O)c1ccnc(Br)n1 + hydrogen chloride, Cl -> COC(=O)c1ccnc(Cl)n1 + hydrogen bromide, Br: ΔH 0 kJ/mol
  broken: C-Br in COC(=O)c1ccnc(Br)n1 325, Cl-H in hydrogen chloride, Cl 431
  formed: C-Cl in COC(=O)c1ccnc(Cl)n1 391, Br-H in hydrogen bromide, Br 365

O=C=NCC1CC1 + chlorine, ClCl -> hydrogen chloride, Cl + O=C=NCC1(Cl)CC1: ΔH -122 kJ/mol
  broken: H-C in O=C=NCC1CC1 450, Cl-Cl in chlorine, ClCl 242
  formed: H-Cl in hydrogen chloride, Cl 431, C-Cl in O=C=NCC1(Cl)CC1 383

COP(=O)(OC)c1ccc(C2CC2)cc1 + hydrogen chloride, Cl -> COP(=O)(OC)c1ccc(C2CC2Cl)cc1 + hydrogen, [H][H]: ΔH 69 kJ/mol
  broken: C-H in COP(=O)(OC)c1ccc(C2CC2)cc1 457, Cl-H in hydrogen chloride, Cl 431
  formed: C-Cl in COP(=O)(OC)c1ccc(C2CC2Cl)cc1 384, H-H in hydrogen, [H][H] 435